Molecules relaxed and distorted: calculated positions (Å); atoms in the order of the SMILES, hydrogens last

# Cc1ccc([C@H](Cl)CCC(F)F)cc1

677.6 kJ/mol higher:
atom x y z
C1 1.515 3.635 2.346
C2 1.088 2.665 1.439
C3 1.927 2.004 0.643
C4 1.493 1.119 -0.360
C5 0.216 0.792 -0.265
C6 -0.262 -0.491 -1.300
Cl7 -1.615 0.088 -2.525
C8 -0.645 -1.795 -0.692
C9 -1.128 -2.712 -1.608
C10 -1.548 -4.087 -0.796
F11 -2.643 -3.775 -0.207
F12 -0.429 -4.574 -0.156
C13 -0.679 1.256 0.588
C14 -0.281 1.944 1.428
H15 1.344 4.662 2.036
H16 1.123 3.678 3.377
H17 2.764 3.761 2.611
H18 3.003 2.463 0.346
H19 2.235 0.674 -1.127
H20 0.618 -0.666 -2.084
H21 -1.536 -1.457 -0.056
H22 0.109 -2.000 -0.035
H23 -1.777 -2.496 -2.370
H24 -0.185 -3.100 -2.301
H25 -1.685 -4.867 -1.584
H26 -1.731 0.784 0.638
H27 -0.766 2.427 2.205

Relaxed:
atom x y z
C1 1.544 3.644 2.407
C2 1.086 2.587 1.443
C3 1.949 2.069 0.482
C4 1.513 1.110 -0.427
C5 0.203 0.645 -0.393
C6 -0.240 -0.416 -1.357
Cl7 -1.556 0.231 -2.418
C8 -0.719 -1.685 -0.667
C9 -1.064 -2.799 -1.643
C10 -1.501 -4.057 -0.945
F11 -2.588 -3.815 -0.163
F12 -0.517 -4.512 -0.119
C13 -0.668 1.162 0.566
C14 -0.229 2.116 1.471
H15 1.330 4.640 2.018
H16 1.035 3.548 3.364
H17 2.617 3.578 2.580
H18 2.972 2.417 0.442
H19 2.200 0.720 -1.168
H20 0.574 -0.646 -2.041
H21 -1.581 -1.452 -0.044
H22 0.083 -2.011 -0.002
H23 -1.869 -2.488 -2.309
H24 -0.201 -3.049 -2.262
H25 -1.758 -4.867 -1.626
H26 -1.696 0.825 0.597
H27 -0.917 2.505 2.211

# O=C(O)CCC(=O)/N=C\Oc1ccccc1

68.0 kJ/mol higher:
atom x y z
O1 1.543 0.461 -1.757
C2 1.723 1.509 -2.154
O3 1.705 1.827 -3.494
C4 1.992 2.775 -1.357
C5 1.555 2.555 0.081
C6 0.099 2.594 0.258
O7 -0.666 3.049 -0.606
N8 -0.395 2.112 1.449
C9 -0.705 0.925 1.579
O10 -0.681 0.050 0.520
C11 -1.012 -1.218 0.675
C12 -2.143 -1.657 1.434
C13 -2.404 -3.021 1.522
C14 -1.600 -3.937 0.905
C15 -0.490 -3.515 0.177
C16 -0.210 -2.139 0.100
H17 1.529 1.009 -4.009
H18 3.062 2.928 -1.420
H19 1.473 3.596 -1.785
H20 1.941 1.574 0.459
H21 1.955 3.337 0.710
H22 -1.069 0.486 2.538
H23 -2.803 -0.878 1.870
H24 -3.314 -3.348 2.104
H25 -1.851 -5.003 0.993
H26 0.175 -4.264 -0.303
H27 0.667 -1.836 -0.451

Relaxed:
atom x y z
O1 1.528 0.423 -1.782
C2 1.701 1.541 -2.197
O3 1.692 1.839 -3.509
C4 1.992 2.752 -1.353
C5 1.568 2.546 0.086
C6 0.062 2.588 0.235
O7 -0.675 3.055 -0.597
N8 -0.394 2.125 1.487
C9 -0.743 0.918 1.579
O10 -0.696 0.082 0.522
C11 -1.021 -1.252 0.703
C12 -2.144 -1.647 1.415
C13 -2.420 -3.007 1.525
C14 -1.593 -3.945 0.918
C15 -0.484 -3.522 0.191
C16 -0.189 -2.171 0.081
H17 1.521 1.010 -3.974
H18 3.068 2.929 -1.416
H19 1.493 3.613 -1.793
H20 1.930 1.593 0.470
H21 1.977 3.330 0.728
H22 -1.077 0.487 2.517
H23 -2.804 -0.912 1.854
H24 -3.291 -3.328 2.078
H25 -1.817 -4.998 1.004
H26 0.157 -4.248 -0.290
H27 0.659 -1.807 -0.482

# CC(=O)c1ccc(-c2ccco2)cc1

215.9 kJ/mol higher:
atom x y z
C1 3.099 1.856 2.423
C2 2.670 1.978 0.983
O3 3.242 2.733 0.222
C4 1.522 1.150 0.510
C5 1.124 1.255 -0.827
C6 0.068 0.503 -1.306
C7 -0.621 -0.376 -0.461
C8 -1.611 -1.146 -0.728
C9 -2.321 -1.266 -2.197
C10 -3.369 -2.226 -2.065
C11 -3.338 -2.638 -0.774
O12 -2.348 -2.007 -0.093
C13 -0.227 -0.480 0.874
C14 0.835 0.277 1.352
H15 3.945 2.514 2.592
H16 3.381 0.829 2.654
H17 2.282 2.131 3.090
H18 1.663 1.935 -1.470
H19 -0.226 0.595 -2.342
H20 -2.045 -0.724 -3.084
H21 -4.052 -2.561 -2.825
H22 -3.924 -3.338 -0.208
H23 -0.753 -1.155 1.533
H24 1.122 0.178 2.389

Relaxed:
atom x y z
C1 3.099 1.856 2.423
C2 2.670 1.978 0.983
O3 3.242 2.733 0.222
C4 1.522 1.150 0.510
C5 1.124 1.255 -0.827
C6 0.068 0.503 -1.306
C7 -0.621 -0.376 -0.461
C8 -1.729 -1.166 -0.972
C9 -2.321 -1.266 -2.197
C10 -3.369 -2.226 -2.065
C11 -3.338 -2.638 -0.774
O12 -2.348 -2.007 -0.093
C13 -0.227 -0.480 0.874
C14 0.835 0.277 1.352
H15 3.945 2.514 2.592
H16 3.381 0.829 2.654
H17 2.282 2.131 3.090
H18 1.663 1.935 -1.470
H19 -0.226 0.595 -2.342
H20 -2.045 -0.724 -3.084
H21 -4.052 -2.561 -2.825
H22 -3.924 -3.338 -0.208
H23 -0.753 -1.155 1.533
H24 1.122 0.178 2.389

# CSC[C@](O)(C#N)OC(C)=O

Relaxed:
atom x y z
C1 0.792 -1.446 -2.909
S2 0.774 -1.897 -1.162
C3 -0.827 -1.243 -0.665
C4 -0.793 0.144 -0.042
O5 -2.096 0.499 0.240
C6 -0.147 1.125 -0.956
N7 0.321 1.850 -1.724
O8 0.008 0.029 1.142
C9 0.098 1.139 1.908
C10 1.016 0.924 3.066
O11 -0.503 2.155 1.660
H12 0.828 -0.369 -3.045
H13 -0.071 -1.868 -3.418
H14 1.695 -1.889 -3.323
H15 -1.248 -1.905 0.089
H16 -1.503 -1.217 -1.518
H17 -2.067 1.382 0.632
H18 2.015 0.703 2.697
H19 1.030 1.816 3.682
H20 0.679 0.067 3.645

174.8 kJ/mol higher:
atom x y z
C1 0.787 -1.470 -2.929
S2 0.718 -1.936 -1.190
C3 -0.839 -1.221 -0.635
C4 -0.761 0.121 -0.048
O5 -2.116 0.556 0.274
C6 -0.146 1.147 -0.999
N7 0.399 1.813 -1.673
O8 0.067 0.032 1.140
C9 0.041 1.138 1.862
C10 1.063 0.913 3.091
O11 -0.471 2.096 1.647
H12 0.838 -0.337 -3.063
H13 -0.019 -1.808 -3.442
H14 1.756 -1.828 -3.352
H15 -1.253 -1.920 0.096
H16 -1.574 -1.244 -1.503
H17 -2.080 1.376 0.615
H18 1.977 0.735 2.706
H19 0.995 1.807 3.668
H20 0.617 0.005 3.659